Vibrations of COC(=O)c1cc(S(=O)(=O)[C@@H](Cl)C=O)c(O)cc1OC(F)(F)F, C11H8ClF3O7S (calculated, gas phase, harmonic)

Harmonic vibrations (cm^-1): 20, 29, 32, 35, 46, 58, 64, 85, 89, 115, 144, 162, 179, 185, 212, 224, 245, 256, 275, 286, 296, 321, 346, 377, 388, 410, 424, 461, 464, 478, 538, 565, 597, 613, 630, 638, 650, 692, 713, 724, 736, 772, 779, 808, 827, 843, 893, 914, 959, 1004, 1010, 1044, 1073, 1136, 1170, 1185, 1201, 1205, 1210, 1213, 1226, 1246, 1253, 1282, 1308, 1312, 1343, 1375, 1398, 1402, 1478, 1497, 1499, 1506, 1530, 1618, 1667, 1774, 1784, 3006, 3070, 3131, 3155, 3188, 3203, 3226, 3586
Zero-point energy: 515.1 kJ/mol
Entropy at 298.15 K (vibrations below 60 cm^-1 counted as 60): 659.8 J/(mol K)
Rotational constants (GHz): 0.392, 0.131, 0.116